Calculated conformers of C=NC(=O)CC(N)=O (isolated molecules, atoms numbered as in the SMILES, hydrogens last, ±0.1 kcal/mol)

{"conformer": "1", "shape": "C1-N2-C3-O4 -59°; N2-C3-C5-C6 -158°; C3-C5-C6-N7 -32°; C5-C6-N7-H13 15°; hydrogen bond N7-H···O4 1.99 Å", "relative_energy_kcal_per_mol": 0.00}
{"conformer": "2", "shape": "C1-N2-C3-O4 73°; N2-C3-C5-C6 73°; C3-C5-C6-N7 -168°; C5-C6-N7-H13 -3°", "relative_energy_kcal_per_mol": 1.48}